Enthalpies of isomers, calculated (gas phase, 298.15 K)

C9H18 (±0.8 kJ/mol):

{"isomer": "CC[C@H]1CC[C@@H]1C(C)C", "enthalpy_above_the_lowest_of_these_kj_per_mol": 0}
{"isomer": "CC[C@H]1CC[C@H]1C(C)C", "enthalpy_above_the_lowest_of_these_kj_per_mol": 7}

C5H7Cl2F3 (±1.9 kJ/mol):

{"isomer": "FC(F)(F)CC[C@H](Cl)CCl", "enthalpy_above_the_lowest_of_these_kj_per_mol": 0}
{"isomer": "FC(F)(F)[C@H](Cl)CCCCl", "enthalpy_above_the_lowest_of_these_kj_per_mol": 19}

C11H13NS2 (±1 kJ/mol):

{"isomer": "C=C[C@H]1CC[C@@H]2Sc3sncc3[C@H]2C1", "enthalpy_above_the_lowest_of_these_kj_per_mol": 5}
{"isomer": "C=C[C@H]1CC[C@@H]2Sc3sncc3[C@@H]2C1", "enthalpy_above_the_lowest_of_these_kj_per_mol": 0}
{"isomer": "C=C[C@H]1CC[C@H]2Sc3sncc3[C@H]2C1", "enthalpy_above_the_lowest_of_these_kj_per_mol": 0}
{"isomer": "C=C[C@H]1CC[C@H]2Sc3sncc3[C@@H]2C1", "enthalpy_above_the_lowest_of_these_kj_per_mol": 12}